Conformers (computed, gas phase, atoms numbered as in the SMILES, hydrogens last, ±0.004 eV)

C[C@@H]1COC(=O)[C@@H]1C1CC1

conformer: shape | energy above the lowest (eV)
- 1: C5-C7-C8-C9 91° | 0.000
- 2: C5-C7-C8-C9 42° | 0.001
- 3: C5-C7-C8-C9 -77° | 0.158
- 4: C5-C7-C8-C9 -90° | 0.196

C[C@@H]1COC(=O)[C@H]1C1CC1

- 1: C5-C7-C8-C9 -83° | 0.000
- 2: C5-C7-C8-C9 -83° | 0.036
- 3: C5-C7-C8-C9 70° | 0.051
- 4: C5-C7-C8-C9 -174° | 0.072

CC(=O)N[C@@H](Cl)CCCl

- 1: C1-C2-N4-C5 16°; C2-N4-C5-Cl6 76°; N4-C5-C7-C8 177°; C5-C7-C8-Cl9 -61° | 0.000
- 2: C1-C2-N4-C5 16°; C2-N4-C5-Cl6 81°; N4-C5-C7-C8 61°; C5-C7-C8-Cl9 61° | 0.003
- 3: C1-C2-N4-C5 -173°; C2-N4-C5-Cl6 93°; N4-C5-C7-C8 64°; C5-C7-C8-Cl9 -179° | 0.015
- 4: C1-C2-N4-C5 168°; C2-N4-C5-Cl6 -69°; N4-C5-C7-C8 170°; C5-C7-C8-Cl9 -61° | 0.032
- 5: C1-C2-N4-C5 173°; C2-N4-C5-Cl6 132°; N4-C5-C7-C8 58°; C5-C7-C8-Cl9 -85° | 0.033

18
CC(=O)N[C@@H](Cl)CCCl conformer 1, 0.000 eV
C 0.94 0.73 -2.37
C -0.45 0.19 -2.22
O -1.22 0.06 -3.14
N -0.84 -0.20 -0.94
C -0.17 0.15 0.25
Cl -0.51 1.89 0.74
C -0.57 -0.77 1.39
C 0.15 -0.50 2.69
Cl 1.92 -0.72 2.50
H 1.10 0.94 -3.42
H 1.06 1.64 -1.78
H 1.68 0.00 -2.03
H -1.82 -0.41 -0.88
H 0.91 0.13 0.10
H -0.38 -1.79 1.06
H -1.64 -0.66 1.56
H -0.00 0.52 3.03
H -0.17 -1.19 3.46

18
CC(=O)N[C@@H](Cl)CCCl conformer 2, 0.003 eV
C 1.32 1.67 1.29
C 0.08 0.95 1.74
O -0.55 1.25 2.74
N -0.37 -0.09 0.94
C 0.40 -0.73 -0.06
Cl 1.52 -1.99 0.64
C -0.48 -1.41 -1.09
C -1.38 -0.43 -1.82
Cl -0.42 0.78 -2.72
H 1.20 2.05 0.28
H 1.49 2.50 1.97
H 2.17 1.00 1.31
H -1.10 -0.63 1.37
H 1.06 -0.01 -0.53
H 0.16 -1.94 -1.80
H -1.10 -2.15 -0.59
H -2.01 0.12 -1.13
H -1.99 -0.95 -2.55

18
CC(=O)N[C@@H](Cl)CCCl conformer 3, 0.015 eV
C -0.56 -1.82 2.22
C 0.40 -1.25 1.21
O 1.60 -1.24 1.36
N -0.19 -0.66 0.11
C 0.58 -0.21 -0.99
Cl 0.73 -1.50 -2.26
C -0.00 1.03 -1.64
C 0.02 2.20 -0.67
Cl -0.69 3.65 -1.44
H -0.06 -2.62 2.75
H -0.81 -1.04 2.93
H -1.47 -2.19 1.76
H -1.16 -0.86 -0.06
H 1.60 -0.05 -0.63
H 0.58 1.28 -2.53
H -1.02 0.83 -1.96
H 1.03 2.46 -0.38
H -0.57 2.00 0.22

18
CC(=O)N[C@@H](Cl)CCCl conformer 4, 0.032 eV
C -1.83 1.83 -1.77
C -1.09 1.18 -0.62
O -1.33 1.43 0.54
N -0.13 0.28 -1.01
C 0.85 -0.27 -0.13
Cl 2.05 1.00 0.40
C 0.27 -0.95 1.10
C 1.31 -1.72 1.89
Cl 2.08 -3.01 0.92
H -2.86 2.00 -1.47
H -1.37 2.80 -1.96
H -1.80 1.24 -2.68
H 0.13 0.30 -1.98
H 1.45 -0.97 -0.70
H -0.19 -0.21 1.74
H -0.50 -1.64 0.75
H 0.85 -2.20 2.75
H 2.11 -1.07 2.23

CC[C@@]1(OC(F)(F)F)CCCC[C@H](NC(C)=O)C1

- 1: C1-C2-C3-O4 42°; C2-C3-O4-C5 76°; C3-O4-C5-F6 -163°; C12-C13-N14-C15 163°; C13-N14-C15-C16 180° | 0.000
- 2: C1-C2-C3-O4 -69°; C2-C3-O4-C5 165°; C3-O4-C5-F6 57°; C12-C13-N14-C15 159°; C13-N14-C15-C16 -180° | 0.070
- 3: C1-C2-C3-O4 57°; C2-C3-O4-C5 -161°; C3-O4-C5-F6 -47°; C12-C13-N14-C15 155°; C13-N14-C15-C16 -179° | 0.083
- 4: C1-C2-C3-O4 66°; C2-C3-O4-C5 -166°; C3-O4-C5-F6 -42°; C12-C13-N14-C15 82°; C13-N14-C15-C16 -178° | 0.108
- 5: C1-C2-C3-O4 -48°; C2-C3-O4-C5 -77°; C3-O4-C5-F6 44°; C12-C13-N14-C15 155°; C13-N14-C15-C16 177° | 0.141

CO[C@@H]1CCC(=O)[C@@H](C(C)C)C1

- 1: C1-O2-C3-C4 -173°; C6-C8-C9-C10 -161° | 0.000
- 2: C1-O2-C3-C4 -70°; C6-C8-C9-C10 74° | 0.011
- 3: C1-O2-C3-C4 -172°; C6-C8-C9-C10 -63° | 0.039
- 4: C1-O2-C3-C4 -72°; C6-C8-C9-C10 -63° | 0.044
- 5: C1-O2-C3-C4 -162°; C6-C8-C9-C10 177° | 0.079

CO[C@@H]1CCC(=O)[C@H](C(C)C)C1

- 1: C1-O2-C3-C4 -163°; C6-C8-C9-C10 -74° | 0.000
- 2: C1-O2-C3-C4 -76°; C6-C8-C9-C10 -74° | 0.002
- 3: C1-O2-C3-C4 -164°; C6-C8-C9-C10 69° | 0.006
- 4: C1-O2-C3-C4 -74°; C6-C8-C9-C10 -167° | 0.008
- 5: C1-O2-C3-C4 65°; C6-C8-C9-C10 -73° | 0.089